Calculated isomers of C9H13NO2 (gas phase, 298.15 K, ±0.5 kcal/mol)

isomer,enthalpy above the lowest of these (kcal/mol)
COC(=O)[C@H]1CC[C@H](C#N)CC1,11.2
N#CC[C@H]1CC[C@H](C(=O)O)CC1,0.0
CC(=O)O[C@H]1CC[C@H](C#N)CC1,5.7
COC(=O)[C@@H]1CCC[C@@H](C#N)C1,11.0
CC#C[C@H]1CC[C@H]([N+](=O)[O-])CC1,104.6
CC(=O)O[C@@H]1CC[C@@H](CC#N)C1,10.9
CC(=O)O[C@@H]1CCCC[C@@H]1C#N,6.2
CC(=O)C/C(=C\C(N)=O)C1CC1,33.8
CC(=O)/C=C/[C@@H]1C[C@@H]1NC(C)=O,39.1
C#CC[C@H]1CC[C@H]([N+](=O)[O-])CC1,107.7
CC(=O)O[C@@H]1CCC[C@@H](C#N)C1,6.1
O=[N+]([O-])[C@@H]1C[C@H]1/C=C/C1CCC1,127.7